Enthalpies of homolysis, calculated (gas phase, 298.15 K, some bonds left out, ±1.9 kJ/mol)

C#CCC(O)=CC(=C)C:

bond,radicals formed,enthalpy of homolysis (kJ/mol)
C-H,[C]#CCC(O)=CC(=C)C + [H] (hydrogen atom),558.7
C-C,[CH]=C(O)CC#C + C=[C]C,480.5
C-H,[CH]=C(C)C=C(O)CC#C + [H] (hydrogen atom),469.7
C-O,C#CC[C]=CC(=C)C + [OH] (hydroxyl radical),458.4
C-C,[C]#C + [CH2]C(O)=CC(=C)C,452.4
C-H,C#CCC(O)=[C]C(=C)C + [H] (hydrogen atom),441.9
C-C,C#CCC(O)=C[C]=C + [CH3] (methyl radical),376.4
C-C,C#C[CH2] + C=C(C)C=[C]O,375.3
C-H,C#CCC(O)=CC([CH2])=C + [H] (hydrogen atom),373.6
C-H,C#C[CH]C(O)=CC(=C)C + [H] (hydrogen atom),329.5
O-H,C#CCC([O])=CC(=C)C + [H] (hydrogen atom),318.9

CCc1cscc1Br:

bond,radicals formed,enthalpy of homolysis (kJ/mol)
C-H,CCc1cs[c]c1Br + [H] (hydrogen atom),498.3
C-H,CCc1[c]scc1Br + [H] (hydrogen atom),491.5
C-C,[CH2]C (ethyl radical) + Brc1[c]csc1,450.3
C-H,[CH2]Cc1cscc1Br + [H] (hydrogen atom),426.6
C-H,C[CH]c1cscc1Br + [H] (hydrogen atom),367.6
C-Br,CCc1[c]csc1 + [Br] (bromine atom),352.9
C-C,[CH3] (methyl radical) + [CH2]c1cscc1Br,328.6

ClN1CCCC1:

bond,radicals formed,enthalpy of homolysis (kJ/mol)
C-H,ClN1C[CH]CC1 + [H] (hydrogen atom),409.8
Cl-N,[Cl] (chlorine atom) + C1CC[N]C1,232.5